## Geometry (computed, isolated molecules, Å, at the energy minimum)

### C=CC(F)(F)c1cccc(N)c1, C9H9F2N

21
C9H9F2N
F 0.20 2.88 0.81
C 0.71 -0.64 0.42
H -1.86 1.57 0.56
F 2.05 1.73 0.69
H 1.78 -0.66 0.29
C -1.37 -1.79 0.80
C -2.04 -0.57 0.78
C 0.01 -1.83 0.63
C 0.80 1.84 0.15
C -1.35 0.62 0.58
H 1.50 3.16 -1.43
H -0.06 0.61 -2.17
H 0.63 1.87 -3.33
C 0.49 1.53 -2.31
H -3.11 -0.55 0.92
H -1.92 -2.70 0.96
N 0.68 -3.06 0.60
H 0.22 -3.80 1.09
C 0.96 2.23 -1.29
C 0.03 0.57 0.41
H 1.65 -3.01 0.84

Rotational constants (GHz): 1.568, 0.647, 0.595

### C=CC(=O)OCOC(F)(F)F, C5H5F3O3

16
C5H5F3O3
H 2.43 0.46 0.82
H 2.72 2.31 2.43
F -0.40 -2.69 -0.01
H -1.15 0.67 -1.65
O 0.47 -0.02 -0.60
C 1.67 1.20 0.99
O -0.54 1.81 0.27
C 1.82 2.20 1.86
F -2.55 -2.75 0.17
C -0.69 -0.26 -1.36
H 1.02 2.92 2.00
H -0.38 -0.85 -2.21
F -1.62 -2.83 -1.77
C 0.41 1.07 0.22
C -1.55 -2.28 -0.56
O -1.67 -0.94 -0.60

Rotational constants (GHz): 2.667, 0.530, 0.515

### CO[C@H]1[C@H](C#N)[C@@H](OC(F)(F)F)C[C@H]2CNC[C@@H](C=O)[C@@H]21, C13H17F3N2O3

38
C13H17F3N2O3
N 2.24 -2.19 -1.28
C 0.79 -1.09 0.32
C -1.31 0.87 0.87
C 1.57 -1.57 -2.42
H 0.17 0.64 2.42
H 2.29 -1.47 -3.24
H 1.65 -0.51 0.65
H 0.73 -2.18 -2.79
H -0.78 -0.90 -1.13
F -0.79 1.23 4.53
H 0.50 1.64 -0.04
C -1.74 2.19 1.36
H -1.04 -1.86 1.17
C -0.67 3.01 -1.64
H -0.83 3.64 -0.76
O 0.81 1.27 -3.91
F -2.30 -0.21 5.06
C -0.66 0.07 1.99
H 2.68 -3.05 -1.57
H 1.89 0.45 -1.78
C -1.27 0.01 4.27
H -0.63 -0.07 -3.48
C -0.17 -1.28 1.49
H 1.84 -2.95 0.61
H -2.20 0.34 0.53
H 0.38 3.05 -1.94
C 1.31 -2.43 -0.19
C 1.04 -0.19 -2.02
H -1.29 3.36 -2.45
O -1.67 -0.12 3.00
C 0.11 -0.33 -0.82
H 0.30 -1.82 2.30
C 0.34 0.40 -3.22
F -0.30 -0.86 4.59
N -2.03 3.24 1.74
O -1.07 1.67 -1.38
C -0.37 1.03 -0.34
H 0.46 -3.05 -0.49

Rotational constants (GHz): 0.513, 0.197, 0.149

### OC[C@H](/C=N/O)c1cnc(OC(F)(F)F)nn1, C7H7F3N4O3

24
C7H7F3N4O3
H -0.27 -2.16 1.99
O -2.05 1.46 1.40
H -2.78 0.59 -0.27
N -1.34 -0.76 3.03
C 2.98 0.66 -3.62
H -1.80 -1.61 0.05
C -0.21 -0.27 -0.16
O 2.77 1.10 -2.35
C 1.73 0.61 -1.61
N 0.91 -0.26 -2.16
H -3.35 -0.15 1.24
N -0.09 -0.71 -1.41
C 0.71 0.66 0.35
C -2.48 0.29 0.74
O -0.82 -1.41 4.15
F 1.97 0.95 -4.43
H -1.20 -0.93 4.89
H -1.93 1.21 2.32
N 1.70 1.12 -0.38
F 4.06 1.30 -4.05
C -0.95 -1.31 1.96
C -1.39 -0.78 0.63
H 0.62 1.03 1.37
F 3.22 -0.64 -3.67

Rotational constants (GHz): 1.301, 0.188, 0.183